Heart of single atoms of H, Na and O, Na6H6O7, computed

Start (Å):
O 0.03 1.90 -0.09
Na 2.28 4.39 -0.04
O 4.09 4.25 -0.04
H 5.43 3.09 0.11
Na 5.79 1.38 0.02
O 5.27 -0.33 0.04
H 4.24 -1.81 0.10
Na 2.83 -2.90 0.03
O 1.66 -4.12 0.00
H 0.41 -5.52 0.06
Na -1.61 -4.08 0.01
O -2.99 -2.89 -0.12
H -4.13 -1.76 0.03
Na -5.30 -0.12 0.06
O -5.82 1.44 0.06
H -5.30 3.02 -0.01
Na -4.00 4.17 -0.07
O -2.28 4.25 -0.03
H -0.80 3.34 -0.05

Relaxed: Na6H6O7
Energy released: 757 kcal/mol, ±2%

Relaxed positions (Å):
O (1.22, 1.09, -0.01); Na (1.12, 4.35, 0.02); O (3.17, 4.02, 0.08); H (3.88, 4.65, 0.11); Na (3.63, 1.90, 0.07); O (4.05, -0.17, 0.08); H (4.90, -0.61, 0.11); Na (2.17, -1.20, 0.00); O (0.75, -2.83, -0.07); H (1.22, -3.66, -0.12); Na (-1.36, -2.94, -0.01); O (-3.49, -2.67, 0.04); H (-3.98, -3.49, 0.10); Na (-4.57, -0.85, -0.01); O (-4.56, 1.29, -0.07); H (-5.40, 1.73, -0.10); Na (-2.77, 2.40, -0.08); O (-0.63, 2.94, -0.04); H (0.44, 1.75, -0.02)

Heated to 2200 K, 1.5 ps at each temperature: Na6H4O6 and H2O (water)


Ladder of single atoms of N, N16

Start (Å):
N -0.08 1.38 0.04
N -0.05 2.77 0.01
N 0.02 4.07 -0.09
N 0.03 5.41 -0.03
N -0.02 6.83 -0.02
N 0.06 8.27 -0.04
N 2.85 0.00 0.02
N 2.97 1.34 -0.07
N 2.93 2.74 -0.08
N 2.82 4.02 -0.10
N 2.82 5.47 -0.03
N 2.86 6.80 0.21
N 2.88 8.30 -0.05
N 1.51 1.53 -0.05
N 1.30 4.29 -0.10
N 1.34 6.97 -0.07

Relaxed: 2 N3 and 5 N2 (nitrogen)
Energy released: 1197 kcal/mol, ±2%

Heated to 2200 K, 1.5 ps at each temperature: 8 N2 (nitrogen)


Table of single atoms of Mg and O, Mg18O4

Start (Å):
Mg -4.40 -2.93 0.03
Mg -2.37 -2.98 -0.02
Mg -0.20 -2.85 0.02
Mg 1.73 -2.96 -0.01
Mg 4.03 -2.89 0.00
Mg 4.38 -1.11 0.03
Mg 4.42 0.80 0.01
Mg 4.42 2.91 -0.06
Mg 2.33 2.89 0.02
Mg 0.18 2.94 -0.08
Mg -1.88 2.83 0.03
Mg -3.80 2.96 -0.11
Mg -4.41 1.23 0.06
Mg -4.41 -0.74 -0.18
O -4.36 -2.90 -2.22
O -4.50 -2.96 -4.42
Mg -4.50 2.92 -2.17
Mg -4.37 3.02 -4.53
O 4.43 -2.86 -2.19
O 4.45 -2.99 -4.47
Mg 4.45 2.94 -2.20
Mg 4.42 2.90 -4.50

Relaxed: Mg18O4
Energy released: 5802 kJ/mol, ±2%

Heated to 2200 K, 1.5 ps at each temperature: Mg13O4 and 5 Mg